Calculated electron affinities of radicals (isolated molecules, 298.15 K, ±0.4 kcal/mol)

radical	anion	electron affinity (kcal/mol)
[NH]c1ccnnc1	[NH-]c1ccnnc1	59.6
[NH]c1ccnnc1Br	[NH-]c1ccnnc1Br	68.1
[NH]c1ccnnn1	[NH-]c1ccnnn1	69.0
[NH]c1ccoc1S	[NH-]c1ccoc1S	36.7
Nc1ccoc1[S]	Nc1ccoc1[S-]	42.8
[NH]c1cn[nH]c1	[NH-]c1cn[nH]c1	24.8
[NH]c1cn[nH]n1	[NH-]c1cn[nH]n1	38.2
NC1=N[N]N=C1	Nc1cn[n-]n1	60.8